**Bond dissociation enthalpy by substituent, computed (isolated molecules, 298.15 K, from a machine-learned potential, ±0.5 kcal/mol)**

{"substituent": "acetamido", "molecule": "CC(=O)NNC(=O)NC#N", "product": "CC(=O)NNC(=O)[N]C#N + [H]", "bond_dissociation_enthalpy_kcal_per_mol": 96.9}
{"substituent": "mercapto", "molecule": "N#CNC(=O)NS", "product": "N#C[N]C(=O)NS + [H]", "bond_dissociation_enthalpy_kcal_per_mol": 100.3}
{"substituent": "H", "molecule": "N#CNC(N)=O", "product": "N#C[N]C(N)=O + [H]", "bond_dissociation_enthalpy_kcal_per_mol": 100.8}
{"substituent": "difluoromethyl", "molecule": "N#CNC(=O)NC(F)F", "product": "N#C[N]C(=O)NC(F)F + [H]", "bond_dissociation_enthalpy_kcal_per_mol": 101.0}
{"substituent": "dihydroxyboryl", "molecule": "N#CNC(=O)NB(O)O", "product": "N#C[N]C(=O)NB(O)O + [H]", "bond_dissociation_enthalpy_kcal_per_mol": 101.4}
{"substituent": "fluoromethyl", "molecule": "N#CNC(=O)NCF", "product": "N#C[N]C(=O)NCF + [H]", "bond_dissociation_enthalpy_kcal_per_mol": 102.1}